## Bond dissociation enthalpies, computed (gas phase, 298.15 K, ±0.02 eV)

### FC(F)(F)c1nc2ccc(S)cc2[nH]1

bond	radicals formed	bond dissociation enthalpy (eV)
C-F	[F] + F[C](F)c1nc2ccc(S)cc2[nH]1	5.141
C-H	FC(F)(F)c1nc2[c]cc(S)cc2[nH]1 + [H]	4.984
C-H	FC(F)(F)c1nc2ccc(S)[c]c2[nH]1 + [H]	4.949
C-H	FC(F)(F)c1nc2c[c]c(S)cc2[nH]1 + [H]	4.913
C-C	F[C](F)F + Sc1ccc2n[c][nH]c2c1	4.788
N-H	FC(F)(F)C1=Nc2ccc(S)cc2[N]1 + [H]	4.155
C-S	FC(F)(F)c1nc2cc[c]cc2[nH]1 + [SH]	3.801
S-H	FC(F)(F)c1nc2ccc([S])cc2[nH]1 + [H]	3.448

### C(=C(Oc1ccccc1)C1CC1)C1CC1

bond	radicals formed	bond dissociation enthalpy (eV)
C-H	[c]1ccccc1OC(=CC1CC1)C1CC1 + [H]	4.970
C-C	[CH]=C(Oc1ccccc1)C1CC1 + [CH]1CC1	4.941
C-H	[c]1ccc(OC(=CC2CC2)C2CC2)cc1 + [H]	4.926
C-H	[c]1cccc(OC(=CC2CC2)C2CC2)c1 + [H]	4.881
C-C	[C](=CC1CC1)Oc1ccccc1 + [CH]1CC1	4.824
C-H	[C](=C(Oc1ccccc1)C1CC1)C1CC1 + [H]	4.753
C-H	[CH]1CC1C=C(Oc1ccccc1)C1CC1 + [H]	4.739
C-H	[CH]1CC1C(=CC1CC1)Oc1ccccc1 + [H]	4.718
C-H	C(=C(Oc1ccccc1)[C]1CC1)C1CC1 + [H]	4.214
C-H	C([C]1CC1)=C(Oc1ccccc1)C1CC1 + [H]	4.078
C-O	[C](=CC1CC1)C1CC1 + [O]c1ccccc1	3.439
C-O	[O]C(=CC1CC1)C1CC1 + [c]1ccccc1	3.052

### C#CC1CCCC1O

bond	radicals formed	bond dissociation enthalpy (eV)
C-H	[C]#CC1CCCC1O + [H]	5.761
C-C	[C]#C + OC1[CH]CCC1	5.369
O-H	C#CC1CCCC1[O] + [H]	4.594
C-H	C#CC1CC[CH]C1O + [H]	4.258
C-H	C#CC1[CH]CCC1O + [H]	4.238
C-H	C#CC1C[CH]CC1O + [H]	4.197
C-O	C#CC1[CH]CCC1 + [OH]	4.153
C-H	C#CC1CCC[C]1O + [H]	4.116
C-H	C#C[C]1CCCC1O + [H]	3.755

### Cc1ccc(CN(C)C=O)cc1

bond	radicals formed	bond dissociation enthalpy (eV)
C-H	Cc1[c]cc(CN(C)C=O)cc1 + [H]	4.877
C-H	Cc1c[c]c(CN(C)C=O)cc1 + [H]	4.875
C-C	[CH3] + CN(C=O)Cc1cc[c]cc1	4.482
C-C	Cc1cc[c]cc1 + [CH2]N(C)C=O	4.187
C-N	C[N]Cc1ccc(C)cc1 + [CH]=O	4.121
C-H	Cc1ccc(CN(C)[C]=O)cc1 + [H]	4.090
C-H	[CH2]N(C=O)Cc1ccc(C)cc1 + [H]	4.081
C-N	Cc1ccc(C[N]C=O)cc1 + [CH3]	4.060
C-H	[CH2]c1ccc(CN(C)C=O)cc1 + [H]	3.878
C-H	Cc1ccc([CH]N(C)C=O)cc1 + [H]	3.737
C-N	[CH2]c1ccc(C)cc1 + C[N]C=O	3.540